Molecules heated until they break, 1.5 ps at each temperature, computed

| SMILES | first breaks at (K) | bonds broken | pieces |
| --- | --- | --- | --- |
| O=S(=O)([SiH2][SiH3])[SiH2][SiH3] | 3200 | 2 Si–H, Si–Si and S–Si | Si2H5SO2, H2Si, HSi and 2 H |
| COSSO[Si](C#CCSSC#N)(SNNP)C(=O)NC(C)(C)C | 3200 | 2 C–H, C–N, C–Si, N–N and O–S | C8H13N3OS5Si, PH3N, CHO, CO (carbon monoxide) and H2 (hydrogen) |
| [SiH3]N=N[SiH2][SiH2]PBr | 3200 | 2 N–Si | PSi3H8Br and N2 (nitrogen) |
| O=CB1NBN(C=O)BN1C=O | 4000 | B–C, B–H, B–N, 3 C–H and C–N | CH4B3N3O, 2 CO and 2 H |
| BC#Cc1ccc(C=CC2COCCOC(C=Cc3ccc(C#CB)cc3)CO2)cc1 | 3200 | C–C and C–O | C16H18BO3 and C10H8B |
| CC(C)(c1ccc(C(=O)NS)cc1)C12CC3CC(O)(CC(SSC(F)(F)[SiH2]F)(C3)C1)C2 | 2500 | C–C | C11H16F3OS2Si and C10H12NOS |
| CC(C)(NO)C12CC(C1)C2 | 3200 | 2 C–C, C–H and C–N | C8H12, H2NO and H |
| O=C(OBr)B1NBN(C(=O)OBr)BN1 | 2500 | 2 Br–O, B–C, B–N and C–N | B3H4N3, 2 CO2 (carbon dioxide) and 2 Br |


SMILES,first breaks at (K),bonds broken,pieces
CC(C)(C)N=NN(N=NC(C)(C)C)N=NC(C)(C)C,1800,2 C–N and 2 N–N,"C4H9N3, 2 C4H9 and 2 N2 (nitrogen)"
[N-]=[N+]=NSSN[SiH]([SiH3])NSSN=[N+]=[N-],2500,2 N=N and S–S,"Si2H6N3S3, 2 N2 (nitrogen) and NS"
O=C(C1COC(C(F)(F)F)COC(NO)CO1)C(F)(F)F,2500,"2 C–C, C–N and C–O","C7H9F3O3, H2NO, CF3 and CO"
BOC(=O)C(C(=O)OB)(C(=O)OB)C(=O)OB,3200,"B–O, C–C and C–O","C4H4B2O5, BH2O, CO2 (carbon dioxide) and BH2"
BOCC(=O)C(C(=O)COB)C(=O)COB,3200,"B–H, 4 C–C and C–O","C4H7BO2, CH4BO, BHO, 2 CO (carbon monoxide) and H"
PSSC1COC(SSP)COC(SSP)CO1,3200,2 P–S,C6H11O3PS6 and 2 H2P
COOc1ccc2c(c1)C1c3ccc(OOC)cc3C2(OOC)c2cc(OOC)ccc21,1800,3 O–O,C21H13O5 and 3 CH3O
COBOO[Si]1(N[SiH3])O[SiH](NO)O[SiH](NNOOC2CC2)O1,1000,C–C and O–O,CH14BN4O8Si4 and C3H5O


| SMILES | first breaks at (K) | bonds broken | pieces |
| --- | --- | --- | --- |
| ClC=CC1COC(C=CCl)COC(C=CCl)CO1 | 4000 | C–C and C–O | C9H12Cl2O2 and C3H3ClO |
| C=CC(NNC(C)(C)C#N)OONC(=O)OC#N | 1800 | O–O | C7H12N3O and C2HN2O3 |
| CC(C)(C)NC(=O)[SiH2][SiH2][Si]([SiH2]S[N+](=O)[O-])(C(F)(F)C(=O)NC1CC1)C(F)(F)C1CCCCC1 | 2500 | N–S and Si–Si | C17H31F4N2O2Si3, SiH2S and NO2 |
| C=CC12C3C4C1C1(C(C)(C)C(C)(C)NO)C4C3(C3CCCCC3)C21 | 3200 | 7 C–C and N–O | C19H25, C3H7N and HO |
| CNC(=O)[SiH2][Si](P)(C1CCCCC1)C(C)(C)C12CC(C)(C1)C2 | 3200 | C=O, 2 C–C, Si–H and Si–Si | C15H29OPSi and C2H5NSi |
| C=CN(C=C)C=C | 4000 | C–H and C–N | C4H6N, C2H2 and H |
| Brc1ccc2ccc3c(Br)cc(Br)c4ccc1c2c34 | none up to 4000 | none | C16H7Br3 |
| O=C(O)SSc1ccc2c(c1)C1c3ccc(C#Cc4ccc(C5CCCCC5)cc4)cc3C2c2cc([N+](=O)[O-])ccc21 | 4000 | 2 C–C, C–N, C–S and O–H | C32H22S2, C2H4, CO2 (carbon dioxide), NO2 and H |


| SMILES | first breaks at (K) | bonds broken | pieces |
| --- | --- | --- | --- |
| BOOC(=O)C1C(C#N)C(C(C)C)C1SOOC12CC3CC(CC(C3)C1)C2 | 1000 | O–O | C9H13BNO4S and C10H15O |
| O=C(O)c1sc(C(=O)O)c(C(=O)O)c1C(=O)O | none up to 4000 | none | C8H4O8S |
| CC1CC(C#CO)C1 | 4000 | 2 C–C | C6H7O and CH3 |
| O=CCSSNNc1cc(C23CC4CC(CC(C4)C2)C3)cs1 | 2500 | N–N | C14H18NS and C2H4NOS2 |
| [N-]=[N+]=NSN=Nc1c(C(F)(F)S)c(NNC(=O)F)c(C23CC4CC(CC(C4)C2)C3)c([SiH3])c1C12CC(Cl)(C1)C2 | 2500 | C~C, C–C, C–F, C–N, N=N, N–H, N–N and N–S | C22H25ClF2NSSi, CHNO, 2 N2 (nitrogen), NS and HF (hydrogen fluoride) |
| C=CP/N=N/NNC1CC(NN/N=N/PC=C)CC(NN/N=N/PC=C)C1 | 1800 | 2 N–N and 2 N–P | C8H19N8P, 2 C2H4P and 2 N2 (nitrogen) |
| C=CSPc1sccc1C=CCOC | 3200 | C–H and C–O | C9H10PS2, CH2O and H |
| BC12CC(C=C[SiH2]C=CC34CC(B)(C3)C4)(C1)C2 | 3200 | 5 C–C | C11H16BSi and C3H6B |